# Tautomers (computed, gas phase, 298.15 K, ±0.014 to 0.03 eV)

| tautomer A | tautomer B | ΔH (A to B) (eV) | ΔG (A to B) (eV) | B at equilibrium (%) |
| --- | --- | --- | --- | --- |
| OC(F)=CC(F)F | O=C(F)CC(F)F | -0.929 | -0.952 | >99 |
| C=C(O)c1cncs1 | CC(=O)c1cncs1 | -0.553 | -0.574 | >99 |
| NC(=O)C1C=CC(=Cc2ccccc2)N=C1 | NC(=O)c1ccc(Cc2ccccc2)nc1 | -1.118 | -1.116 | >99 |
| N=C(O)c1ccc(Cc2ccccc2)nc1 | NC(=O)c1ccc(Cc2ccccc2)nc1 | -0.507 | -0.520 | >99 |
| NC(O)=c1ccc(=Cc2ccccc2)nc1 | NC(=O)c1ccc(Cc2ccccc2)nc1 | -1.486 | -1.483 | >99 |
| NC(=O)C1=CNC(=Cc2ccccc2)C=C1 | NC(=O)c1ccc(Cc2ccccc2)nc1 | -0.640 | -0.643 | >99 |
| CS(=O)C(CC(C)(C)C)=C(O)O | CS(=O)C(CC(C)(C)C)C(=O)O | -0.660 | -0.662 | >99 |
| C=C(O)SCc1ccc(N)cc1 | CC(=O)SCc1ccc(N)cc1 | -0.888 | -0.913 | >99 |
| CC(C)(C)C1=C(O)C(c2ccc(C#N)cc2)CC1 | CC(C)(C)C1CCC(c2ccc(C#N)cc2)C1=O | -0.452 | -0.430 | >99 |
| CC(C)(C)C1CCC(c2ccc(C#N)cc2)=C1O | CC(C)(C)C1CCC(c2ccc(C#N)cc2)C1=O | -0.284 | -0.288 | >99 |
| O=NCC1CCNC1 | ON=CC1CCNC1 | -0.663 | -0.673 | >99 |
| C[Si](C)(C)C=C(O)ON=CCC#N | C[Si](C)(C)CC(=O)ON=CCC#N | -0.870 | -0.848 | >99 |